Calculated tautomeric equilibria (isolated molecules, 298.15 K, from a machine-learned potential, ±0.5 kcal/mol)

tautomer A,tautomer B,ΔH (A to B) (kcal/mol),ΔG (A to B) (kcal/mol),B at equilibrium (%)
CCOC(S)=CC=O,CCOC(=S)CC=O,-4.4,-5.1,>99
CCOC(=S)C=CO,CCOC(=S)CC=O,4.5,3.2,<1
COC(=O)C1=CCCC1=C(N)O,COC(=O)C1=CCCC1C(N)=O,-17.4,-17.2,>99
COC(=O)C1=CCCC1C(=N)O,COC(=O)C1=CCCC1C(N)=O,-12.6,-13.0,>99
CC(O)=C1CCCCC1C(F)(F)F,CC(=O)C1CCCCC1C(F)(F)F,-12.5,-12.3,>99
C=C(O)C1CCCCC1C(F)(F)F,CC(=O)C1CCCCC1C(F)(F)F,-14.3,-15.1,>99
CC=C1NC([N+](=O)[O-])=CO1,CCc1nc([N+](=O)[O-])co1,-24.2,-24.0,>99
CC(O)=NBCC(F)F,CC(=O)NBCC(F)F,-14.9,-13.9,>99
C=C(O)NBCC(F)F,CC(=O)NBCC(F)F,-20.0,-20.3,>99
C=C(O)OCN(C=O)CC1CCC1,CC(=O)OCN(C=O)CC1CCC1,-25.3,-26.3,>99